# Deprotonation enthalpies, computed (isolated molecules, 298.15 K, from a machine-learned potential, ±2 kJ/mol)

## C=Cc1ccnc(CN)c1

| ion formed | atom | deprotonation enthalpy (kJ/mol) |
| --- | --- | --- |
| C=Cc1ccnc(C[NH-])c1 | N | 1621.8 |

## O=C(COc1ccccc1)CC(F)F

| ion formed | atom | deprotonation enthalpy (kJ/mol) |
| --- | --- | --- |
| O=C([CH-]C(F)F)COc1ccccc1 | C | 1434.8 |
| O=C([CH-]Oc1ccccc1)CC(F)F | C | 1455.5 |

## CC(CCCc1ccccc1)S(C)(=O)=O

| ion formed | atom | deprotonation enthalpy (kJ/mol) |
| --- | --- | --- |
| C[C-](CCCc1ccccc1)S(C)(=O)=O | C | 1527.3 |
| [CH2-]S(=O)(=O)C(C)CCCc1ccccc1 | C | 1528.5 |

## CC(C)CC(O)[SiH3]

| ion formed | atom | deprotonation enthalpy (kJ/mol) |
| --- | --- | --- |
| CC(C)CC([O-])[SiH3] | O | 1525.0 |

## O=[N+]([O-])c1ccc(C=CS)cc1

| ion formed | atom | deprotonation enthalpy (kJ/mol) |
| --- | --- | --- |
| O=[N+]([O-])c1ccc(C=C[S-])cc1 | S | 1352.8 |

## C=CCC(C=C)SC=CB(O)O

| ion formed | atom | deprotonation enthalpy (kJ/mol) |
| --- | --- | --- |
| C=CCC(C=C)SC=CB([O-])O | O | 1485.8 |

## C#CON=C(C=O)c1cccc2nnccc12

| ion formed | atom | deprotonation enthalpy (kJ/mol) |
| --- | --- | --- |
| [C-]#CON=C(C=O)c1cccc2nnccc12 | C | 1514.2 |